Computed bond dissociation enthalpies (gas phase, 298.15 K, some bonds left out, ±0.4 kcal/mol)

**CN=C(CC(C)=O)OC**

| bond | radicals formed | bond dissociation enthalpy (kcal/mol) |
| --- | --- | --- |
| C-N | methyl radical ([CH3]) + COC(=[N])CC(C)=O | 79.4 |
| C-C | CN=[C]OC + [CH2]C(C)=O | 87.1 |
| C-C | [CH2]C(=NC)OC + acetyl radical (C[C]=O) | 75.9 |
| C-C | CN=C(C[C]=O)OC + methyl radical ([CH3]) | 85.3 |
| C-O | CN=[C]CC(C)=O + methoxy radical (C[O]) | 95.2 |
| C-O | CN=C([O])CC(C)=O + methyl radical ([CH3]) | 70.7 |
| C-H | [CH2]N=C(CC(C)=O)OC + hydrogen atom ([H]) | 88.9 |
| C-H | CN=C([CH]C(C)=O)OC + hydrogen atom ([H]) | 90.8 |
| C-H | [CH2]C(=O)CC(=NC)OC + hydrogen atom ([H]) | 96.0 |
| C-H | [CH2]OC(CC(C)=O)=NC + hydrogen atom ([H]) | 99.0 |

**c1cc2c(nn1)SCC2**

| bond | radicals formed | bond dissociation enthalpy (kcal/mol) |
| --- | --- | --- |
| C-H | [c]1cc2c(nn1)SCC2 + hydrogen atom ([H]) | 108.9 |
| C-H | [c]1cnnc2c1CCS2 + hydrogen atom ([H]) | 111.0 |
| C-H | [CH]1Cc2ccnnc2S1 + hydrogen atom ([H]) | 91.2 |
| C-H | [CH]1CSc2nnccc21 + hydrogen atom ([H]) | 84.4 |

**BrC=C=CBr**

| bond | radicals formed | bond dissociation enthalpy (kcal/mol) |
| --- | --- | --- |
| C-Br | bromine atom ([Br]) + [CH]=C=CBr | 55.9 |
| C-H | Br[C]=C=CBr + hydrogen atom ([H]) | 93.2 |

**CC1CCN=N1**

| bond | radicals formed | bond dissociation enthalpy (kcal/mol) |
| --- | --- | --- |
| C-C | methyl radical ([CH3]) + [CH]1CCN=N1 | 76.9 |
| C-H | [CH2]C1CCN=N1 + hydrogen atom ([H]) | 102.1 |
| C-H | C[C]1CCN=N1 + hydrogen atom ([H]) | 82.4 |
| C-H | CC1[CH]CN=N1 + hydrogen atom ([H]) | 98.6 |
| C-H | CC1C[CH]N=N1 + hydrogen atom ([H]) | 86.2 |

**C=NCC(C)C**

| bond | radicals formed | bond dissociation enthalpy (kcal/mol) |
| --- | --- | --- |
| C-N | C=[N] + [CH2]C(C)C | 73.8 |
| C-C | [CH2]N=C + isopropyl radical (C[CH]C) | 76.1 |
| C-C | C=NC[CH]C + methyl radical ([CH3]) | 89.5 |
| C-H | [CH]=NCC(C)C + hydrogen atom ([H]) | 96.6 |
| C-H | C=N[CH]C(C)C + hydrogen atom ([H]) | 85.7 |
| C-H | C=NC[C](C)C + hydrogen atom ([H]) | 97.4 |
| C-H | [CH2]C(C)CN=C + hydrogen atom ([H]) | 101.8 |

**CC(=O)NCC(N)(O)S**

| bond | radicals formed | bond dissociation enthalpy (kcal/mol) |
| --- | --- | --- |
| C-C | methyl radical ([CH3]) + NC(O)(S)CN[C]=O | 90.6 |
| C-N | acetyl radical (C[C]=O) + [NH]CC(N)(O)S | 97.9 |
| C-N | CC([NH])=O + [CH2]C(N)(O)S | 98.8 |
| C-C | [CH2]NC(C)=O + N[C](O)S | 80.4 |
| C-N | CC(=O)NC[C](O)S + amino radical ([NH2]) | 85.1 |
| C-O | CC(=O)NC[C](N)S + hydroxyl radical ([OH]) | 91.9 |
| C-S | CC(=O)NC[C](N)O + sulfanyl radical ([SH]) | 69.7 |
| C-H | [CH2]C(=O)NCC(N)(O)S + hydrogen atom ([H]) | 98.5 |
| N-H | CC(=O)[N]CC(N)(O)S + hydrogen atom ([H]) | 110.5 |
| C-H | CC(=O)N[CH]C(N)(O)S + hydrogen atom ([H]) | 95.6 |
| N-H | CC(=O)NCC([NH])(O)S + hydrogen atom ([H]) | 100.0 |
| S-H | CC(=O)NCC(N)(O)[S] + hydrogen atom ([H]) | 87.9 |